## Tautomers, calculated (isolated molecules, 298.15 K, ±0.4 kcal/mol)

tautomer A: tautomer B, ΔH (A to B) (kcal/mol), ΔG (A to B) (kcal/mol)
CC(=O)CC1CNC1=O: C=C(O)CC1CN=C1O, 28.3, 29.4
CC(=O)CC1CNC1=O: CC(=O)CC1=C(O)NC1, 26.8, 27.5
CC(=O)CC1CNC1=O: CC(O)=CC1=C(O)NC1, 34.9, 35.9
CC(=O)CC1CNC1=O: CC(O)=CC1CNC1=O, 7.1, 8.5